## Calculated vibrations (gas phase, harmonic)

### CCOc1cc(O)cc(N(C)C)c1, C10H15NO2

Frequencies (harmonic, cm-1): 47, 66, 106, 124, 131, 174, 188, 224, 238, 256, 265, 288, 318, 335, 342, 407, 439, 530, 562, 582, 615, 633, 656, 686, 787, 807, 823, 844, 874, 929, 1004, 1038, 1046, 1086, 1098, 1134, 1152, 1154, 1184, 1188, 1190, 1219, 1276, 1301, 1310, 1332, 1362, 1400, 1417, 1436, 1449, 1487, 1493, 1493, 1501, 1503, 1510, 1523, 1533, 1537, 1550, 1645, 1673, 2983, 2989, 3016, 3052, 3060, 3085, 3092, 3132, 3133, 3139, 3142, 3204, 3239, 3240, 3844
Zero-point energy: 149.9 kcal/mol
Entropy at 298.15 K (vibrations below 60 cm^-1 counted as 60): 482.1 J/(mol K)
Rotational constants (GHz): 1.174, 0.477, 0.343

### N[C@@H]1C=C1c1ccc(C(F)(F)F)cc1, C10H8F3N

Frequencies (harmonic, cm-1): 8, 49, 56, 86, 142, 188, 224, 242, 281, 350, 399, 412, 422, 461, 506, 514, 581, 594, 607, 645, 710, 725, 770, 789, 836, 856, 867, 898, 980, 982, 996, 1025, 1038, 1072, 1088, 1125, 1177, 1186, 1203, 1207, 1217, 1286, 1328, 1340, 1357, 1422, 1442, 1549, 1620, 1649, 1663, 1782, 3109, 3192, 3196, 3213, 3215, 3264, 3494, 3585
Zero-point energy: 100.4 kcal/mol
Entropy at 298.15 K (vibrations below 60 cm^-1 counted as 60): 466.7 J/(mol K)
Rotational constants (GHz): 2.074, 0.293, 0.273

### c1ccc(CN2CCCCCC2)cc1, C13H19N

Frequencies (harmonic, cm-1): 28, 45, 56, 113, 161, 198, 243, 273, 333, 335, 363, 386, 411, 455, 480, 522, 576, 613, 628, 710, 743, 754, 781, 829, 839, 862, 887, 895, 926, 934, 990, 992, 1002, 1007, 1016, 1019, 1048, 1049, 1086, 1101, 1116, 1135, 1159, 1172, 1190, 1194, 1215, 1235, 1254, 1265, 1274, 1299, 1320, 1337, 1354, 1355, 1370, 1388, 1389, 1397, 1410, 1413, 1440, 1481, 1485, 1487, 1492, 1495, 1504, 1506, 1515, 1532, 1633, 1654, 2915, 2930, 2958, 3021, 3023, 3025, 3036, 3054, 3064, 3066, 3068, 3074, 3079, 3085, 3169, 3179, 3189, 3197, 3206
Zero-point energy: 186.6 kcal/mol
Entropy at 298.15 K (vibrations below 60 cm^-1 counted as 60): 463.3 J/(mol K)
Rotational constants (GHz): 1.561, 0.371, 0.343